## Calculated geometry (isolated molecules, Å, at the energy minimum)

34
C15H10N6O3
H 1.008 -0.063 3.866
C -0.617 -0.816 -0.863
N 4.318 -2.455 -2.495
N 2.218 -2.891 -1.507
C -2.359 0.935 -0.505
C -2.238 1.576 0.888
H -3.022 0.075 -0.431
C -0.872 3.940 -1.908
H 1.824 1.764 -2.472
H 0.152 1.717 2.290
C -0.759 -1.258 3.536
H -1.615 2.468 0.833
C 1.553 -0.282 -1.863
N -2.378 -0.482 2.107
C -0.524 2.792 -1.770
O 4.298 -3.420 -3.238
C 3.004 -1.943 -2.058
N -1.925 -1.422 2.941
H -1.172 4.951 -2.037
C -1.021 0.486 -1.016
O -0.350 -2.236 4.360
C 0.061 -0.139 3.354
H -1.266 -1.555 -0.412
C -1.659 0.610 1.884
N 2.788 -0.680 -2.255
C 0.670 -1.219 -1.281
N 1.040 -2.516 -1.101
C 1.144 1.055 -2.023
O 5.301 -1.866 -2.082
H -2.803 1.654 -1.193
C -0.115 1.432 -1.606
H -1.038 -2.913 4.342
H -3.231 1.881 1.217
C -0.414 0.820 2.498

Structure: C#Cc1cc2nc([N+](=O)[O-])nnc2cc1CCc1ccc(O)nn1

16
C6H7NOS
H -0.264 1.731 -2.019
H -2.273 0.369 -0.153
C -1.117 1.082 -1.823
H -1.982 1.487 -2.346
H 1.248 -3.296 0.109
S 1.765 -0.054 1.921
H 0.463 2.005 1.710
N 0.117 -0.922 0.152
C 1.149 -1.271 0.875
C -1.388 0.984 -0.324
C -0.239 0.375 0.412
C 0.550 0.996 1.346
H -0.896 0.098 -2.231
H -1.594 1.970 0.091
O 2.711 -2.941 1.468
C 1.750 -2.613 0.811

Structure: CCc1csc(C=O)n1

38
C12H16BN5O4
B -0.905 -2.795 -0.277
H 5.002 0.751 -1.340
H -1.478 -3.363 1.498
H 1.560 -2.140 -0.786
H -4.121 -0.709 -0.000
O -0.538 -3.232 -1.510
O -3.846 1.028 2.239
N 2.719 0.976 -0.326
H 3.827 -1.891 -1.556
C -0.815 1.527 0.722
C 0.334 -0.509 -0.066
H 3.470 1.029 -2.874
H 1.678 2.610 0.253
C -3.353 -1.301 0.497
O -3.841 2.268 0.380
C -0.880 -1.256 0.050
H -4.709 1.459 2.299
H -3.308 -2.263 -0.006
H 4.597 -1.181 -0.132
C -2.021 -0.593 0.454
O -1.275 -3.740 0.642
C 0.374 0.867 0.256
H 0.214 3.184 1.231
N -1.599 3.472 1.982
N 4.818 -0.097 -1.866
C 1.542 -1.097 -0.502
C 2.690 -0.352 -0.602
C -1.989 0.797 0.784
C 1.603 1.543 0.079
N -0.721 2.862 1.067
H 4.740 0.491 -3.758
H -3.685 -1.462 1.523
H -0.581 -4.190 -1.575
H -2.436 3.755 1.493
N 4.073 0.230 -3.046
H -1.854 2.820 2.716
C -3.292 1.457 1.083
C 4.009 -0.958 -1.026

Structure: Cc1c(C(=O)O)c(NN)c2cnc(CNN)cc2c1B(O)O